## Geometry, computed (isolated molecules, Å, at the energy minimum)

### N#C[C@]1(S(=O)(=O)C2CC2)C[C@H](Br)[C@H](Cl)[C@@H](Cl)O[C@@](N)(S(N)(=O)=O)C1, C11H16BrCl2N3O5S2

Rotational constants (GHz): 0.192, 0.144, 0.099

40
N#C[C@]1(S(=O)(=O)C2CC2)C[C@H](Br)[C@H](Cl)[C@@H](Cl)O[C@@](N)(S(N)(=O)=O)C1 C11H16BrCl2N3O5S2
C -1.127 3.135 1.065
C 2.339 -1.327 -0.993
C -1.649 0.750 -1.040
C -0.659 0.524 0.015
H -0.113 3.500 0.995
Br 2.719 2.344 1.100
S -1.218 1.452 1.504
H 0.084 -5.349 -1.063
C -0.710 -0.954 0.473
O -2.590 1.098 1.710
H -0.291 -1.031 1.476
O 1.447 -1.886 -0.083
H 1.633 0.171 1.250
O 0.001 -3.702 1.593
N -0.213 -1.818 -1.783
H 1.853 -1.089 -1.931
H 0.832 0.641 -1.501
Cl 3.603 -2.530 -1.381
C 0.052 -1.946 -0.397
C 1.916 0.731 0.365
N -2.405 0.900 -1.903
C 2.977 -0.078 -0.377
O -1.736 -3.883 -0.182
C -2.228 3.739 0.230
H -1.757 -1.254 0.536
H -1.924 4.503 -0.469
Cl 3.720 0.843 -1.706
H 0.607 2.131 -0.652
H -1.187 -1.612 -1.959
H 1.475 -4.722 -0.330
C 0.696 1.057 -0.504
H -1.819 4.989 2.024
N 0.572 -4.526 -0.740
C -2.174 4.028 1.691
H -3.004 3.072 -0.111
H -2.912 3.548 2.315
H 3.776 -0.353 0.307
O -0.235 1.183 2.510
S -0.392 -3.618 0.226
H 0.046 -2.662 -2.281

### N#C[C@]1(S(=O)(=O)C2CC2)C[C@@H](Br)[C@@H](Cl)[C@H](Cl)O[C@@](N)(S(N)(=O)=O)C1, C11H16BrCl2N3O5S2

Rotational constants (GHz): 0.165, 0.157, 0.097

40
N#C[C@]1(S(=O)(=O)C2CC2)C[C@@H](Br)[C@@H](Cl)[C@H](Cl)O[C@@](N)(S(N)(=O)=O)C1 C11H16BrCl2N3O5S2
H -0.874 -1.631 1.686
C 3.337 -2.697 -1.914
H 0.740 0.180 1.422
Cl -2.566 2.476 2.781
H 1.510 -2.238 -3.052
N -0.181 4.277 1.020
S 0.713 2.933 1.105
H -3.900 0.475 1.474
O 0.717 -3.408 -0.769
H 0.678 2.224 -1.592
H -1.295 -2.618 0.301
H 3.081 -0.799 -0.771
H -0.339 4.566 0.064
H 4.401 -2.525 -1.956
O -1.565 1.615 0.529
C -0.501 -0.818 -1.589
C 2.541 -1.635 -1.188
C -0.209 1.663 0.140
C -1.199 -1.591 0.646
H -1.006 0.804 2.354
N -0.880 -0.696 -2.675
H -1.034 4.198 1.561
C -2.565 -0.910 0.528
C 0.554 0.345 0.361
S 1.265 -2.234 -0.160
C 2.425 -1.803 -2.682
Cl -3.029 -0.800 3.232
C -1.880 1.142 1.806
C -2.924 0.037 1.668
H 2.846 -1.010 -3.280
H -2.645 -0.349 -0.399
O 1.917 3.145 0.368
C -0.066 -0.949 -0.198
N -0.250 2.192 -1.192
O 1.722 -2.250 1.195
H 1.530 0.509 -0.094
Br -3.972 -2.246 0.361
O 0.734 2.507 2.466
H -0.854 1.641 -1.785
H 3.023 -3.720 -1.775